## Heats of reaction (computed, isolated molecules, 298.15 K, ±0.6 kcal/mol)

reaction	ΔH (kcal/mol)
N#CN1CCNCC1 + water, O = NC(=O)N1CCNCC1	-29.0
N#CN1CCNCC1 + chlorine, ClCl = N#CN1CCNC(Cl)C1 + hydrogen chloride, Cl	-30.6